Geometry (calculated, isolated molecules, Å, at the energy minimum):

45
C13H27N3OSi
N -1.407 3.042 -1.830
H 0.907 -2.244 1.333
H -0.065 -0.036 -1.682
H 4.087 -0.676 0.146
H -3.706 1.685 -1.461
C -1.147 -1.798 0.053
C -0.887 -0.492 0.830
C 0.514 -0.258 1.356
C 3.518 -2.975 2.349
H -2.736 1.610 -3.700
C -3.303 0.734 -1.812
H -0.628 3.411 -1.301
H 2.210 -1.058 4.616
H -1.527 -0.486 1.719
H -1.363 -2.631 0.722
N 1.303 -1.351 1.574
H 2.875 -3.584 2.987
C 2.833 -0.456 3.953
H -3.188 -2.134 -0.704
C -2.280 1.014 -2.908
H -1.587 1.534 0.445
H -0.268 -2.074 -0.532
H 0.460 1.412 -0.842
H -4.139 0.161 -2.220
C -1.397 0.613 -0.102
H 2.409 0.545 3.897
H -3.422 0.018 0.200
H -1.192 3.812 -3.684
H 4.526 -3.017 2.763
H -1.950 0.084 -3.377
H -2.692 3.931 -3.051
Si 2.923 -1.210 2.259
H 5.008 -0.109 1.542
H -0.314 1.833 -3.173
H -2.043 -1.625 -1.925
N -1.709 4.010 -2.830
H 3.827 -0.387 4.397
H 3.584 0.789 0.999
O 0.918 0.867 1.614
C -2.335 -1.481 -0.885
C -2.700 -0.006 -0.622
C -0.418 0.901 -1.242
C -1.048 1.727 -2.357
H 3.550 -3.436 1.360
C 4.003 -0.208 1.128

Structure: C[Si](C)(C)NC(=O)[C@@H]1CC[C@@H]2CC[C@@H](NN)C[C@@H]21

45
C13H27N3OSi
C -1.763 2.291 -0.706
H -1.700 0.139 -1.038
H -0.235 -1.110 3.117
H -3.270 3.494 0.257
H -2.748 -0.070 1.347
N -1.752 0.251 3.112
H 1.751 -4.898 -1.665
H 3.838 -2.222 -2.690
C 1.214 -3.978 -1.902
C -0.759 0.558 0.842
H 1.477 2.602 -0.485
H -0.837 4.242 -1.010
H -1.839 2.730 2.123
H 4.204 -1.421 -1.158
O 2.231 0.360 -0.396
C -2.924 2.458 0.270
H 1.219 -3.864 -2.987
N -1.248 -1.088 3.184
H 0.181 -4.108 -1.577
H 0.940 3.091 -2.080
H 4.377 -3.176 -1.306
H -3.764 1.846 -0.072
H -0.434 3.491 0.519
H -0.056 1.029 -2.502
C 1.267 0.118 -1.107
C -2.574 2.039 1.696
N 1.048 -1.145 -1.583
H 2.310 -1.806 1.276
C 0.207 1.146 -1.447
H 0.002 1.238 1.243
H 0.226 -1.263 -2.153
C -0.608 3.288 -0.538
C 3.775 -2.316 -1.605
H 0.857 -2.806 1.109
C -1.999 0.632 1.726
H -2.148 2.395 -1.725
H -1.078 0.901 3.507
C 1.895 -2.691 0.792
H -3.458 2.084 2.332
Si 2.014 -2.522 -1.056
H -1.504 -1.455 4.088
C 0.625 2.599 -1.162
H 2.452 -3.564 1.137
H -0.337 -0.447 0.879
C -1.073 0.926 -0.608

Structure: C[Si](C)(C)NC(=O)[C@@H]1CC[C@@H]2CC[C@H](NN)C[C@@H]21

37
C9H19BrN4OS2Si
C 0.219 0.179 0.637
Si 0.225 1.689 2.910
H 0.930 -0.517 3.727
N -0.408 1.155 1.348
H -0.716 -0.151 4.260
C -0.250 -2.389 -3.637
C 0.298 -1.202 -1.388
H -2.074 -2.148 -0.888
H 2.303 -2.560 -3.180
H -2.018 2.544 3.520
H 2.592 1.683 2.259
H 2.806 -1.162 -4.135
H 1.868 3.268 1.964
H 0.525 -0.865 -4.743
N 0.822 -1.760 -4.373
S -1.555 -0.063 -2.879
H -1.098 -2.552 -4.305
N -1.653 -2.579 -1.702
H 2.311 2.794 3.605
S 1.777 -0.440 -2.150
C 1.907 2.430 2.659
C 1.990 -1.585 -3.554
C -1.015 2.968 3.452
C 0.279 0.270 4.105
H -1.334 1.591 -1.144
O 1.247 -0.362 1.003
C -1.414 0.512 -1.208
N -0.367 -0.192 -0.580
H 0.090 -3.372 -3.306
C -0.767 -1.670 -2.384
H -1.361 1.366 1.092
H -2.409 -2.860 -2.314
H -0.756 3.356 4.438
H 0.660 0.597 5.074
Br -3.208 0.246 -0.197
H 0.602 -2.029 -0.750
H -1.048 3.812 2.762

Structure: C[Si](C)(C)NC(=O)N1[C@H](Br)S[C@@]2(N)CNCS[C@@H]12

26
C8H11N5OSi
N -2.154 0.902 -0.423
H -0.722 0.040 0.982
C -4.692 2.338 -2.485
N -3.311 1.423 -0.801
C 2.982 0.288 1.137
H 2.170 -2.380 -0.557
N -1.245 1.082 -2.618
H 3.227 0.452 0.088
H 1.072 -3.193 0.565
H 0.745 -0.122 3.502
H -2.509 1.893 -4.036
Si 1.550 -0.882 1.286
C -1.181 0.751 -1.323
H 2.752 1.252 1.591
O 1.047 -0.030 -1.589
C 0.120 0.144 -0.823
N 0.137 -0.167 0.493
H 0.144 -1.742 3.135
C -2.394 1.603 -3.000
C 1.008 -1.081 3.054
H 2.774 -2.996 0.986
C 1.925 -2.517 0.496
H 3.864 -0.118 1.635
C -3.436 1.773 -2.080
H 1.811 -1.514 3.652
N -5.682 2.800 -2.867

Structure: C[Si](C)(C)NC(=O)c1ncc(C#N)nn1